Tautomeric equilibria (calculated, gas phase, 298.15 K, ±0.5 kcal/mol):

tautomer A	tautomer B	ΔH (A to B) (kcal/mol)	ΔG (A to B) (kcal/mol)
C=CC(N)C(=O)OCC1CC1	C=CC(=N)C(O)OCC1CC1	17.4	18.0
C=CC(N)C(=O)OCC1CC1	C=CC(N)=C(O)OCC1CC1	17.1	17.5
CC(C)CC(=O)OCC(F)(F)F	CC(C)C=C(O)OCC(F)(F)F	26.2	25.9
CCNC(=O)c1cccc(C(C)=O)c1	C=C(O)c1cccc(C(=O)NCC)c1	12.3	12.7
CCNC(=O)c1cccc(C(C)=O)c1	C=C(O)c1cccc(C(O)=NCC)c1	26.3	26.8
CCNC(=O)c1cccc(C(C)=O)c1	CCN=C(O)c1cccc(C(C)=O)c1	13.6	13.7
O=Cc1nc(F)c[nH]1	OC=C1N=CC(F)=N1	12.5	12.7
O=Cc1nc(F)c[nH]1	O=Cc1ncc(F)[nH]1	4.1	4.0
O=Cc1nc(F)c[nH]1	O=CC1N=CC(F)=N1	20.0	19.4